Bond strengths, calculated (isolated molecules, 298.15 K, machine-learned potential, ±2 kJ/mol):

C=COCC=C[SiH3]:

bond,radicals formed,bond dissociation enthalpy (kJ/mol)
C-O,vinyl radical ([CH]=C) + [O]CC=C[SiH3],422
C-O,C=C[O] + [CH2]C=C[SiH3],210
C-C,[CH2]OC=C + [CH]=C[SiH3],404
C-Si,[CH]=CCOC=C + [SiH3],410
C-H,[CH]=COCC=C[SiH3] + hydrogen atom ([H]),472
C-H,C=[C]OCC=C[SiH3] + hydrogen atom ([H]),460
C-H,C=CO[CH]C=C[SiH3] + hydrogen atom ([H]),342
C-H,C=COC[C]=C[SiH3] + hydrogen atom ([H]),449
C-H,C=COCC=[C][SiH3] + hydrogen atom ([H]),436
Si-H,C=COCC=C[SiH2] + hydrogen atom ([H]),378

O=P(O)(O)Oc1cccc(F)c1:

bond,radicals formed,bond dissociation enthalpy (kJ/mol)
O-P,O=[P](O)Oc1cccc(F)c1 + hydroxyl radical ([OH]),516
O-P,O=[P](O)O + [O]c1cccc(F)c1,383
C-O,[O]P(=O)(O)O + Fc1c[c]ccc1,444
C-F,O=P(O)(O)Oc1c[c]ccc1 + fluorine atom ([F]),528
O-H,[O]P(=O)(O)Oc1cccc(F)c1 + hydrogen atom ([H]),483
C-H,O=P(O)(O)Oc1[c]ccc(F)c1 + hydrogen atom ([H]),486
C-H,O=P(O)(O)Oc1c[c]cc(F)c1 + hydrogen atom ([H]),474
C-H,O=P(O)(O)Oc1cc[c]c(F)c1 + hydrogen atom ([H]),485
C-H,O=P(O)(O)Oc1[c]c(F)ccc1 + hydrogen atom ([H]),492

COc1ccsc1CN:

bond,radicals formed,bond dissociation enthalpy (kJ/mol)
C-O,methyl radical ([CH3]) + NCc1sccc1[O],239
C-O,methoxy radical (C[O]) + NCc1[c]ccs1,424
C-C,COc1[c]scc1 + [CH2]N,419
C-N,[CH2]c1sccc1OC + amino radical ([NH2]),291
C-H,[CH2]Oc1ccsc1CN + hydrogen atom ([H]),408
C-H,COc1[c]csc1CN + hydrogen atom ([H]),480
C-H,COc1c[c]sc1CN + hydrogen atom ([H]),491
C-H,COc1ccsc1[CH]N + hydrogen atom ([H]),327
N-H,COc1ccsc1C[NH] + hydrogen atom ([H]),422